Dissociation curves (computed, isolated molecules, molecules kept rigid in the shapes that they have in contact, zero with the same shapes far apart, machine-learned potential, ±0.4 kJ/mol):

[C-]#N and CC#N, N···C:

distance (Å): interaction energy (kJ/mol)
- 2.69: -45.6
- 2.89: -55.7
- 3.09: -58.2
- 3.29: -56.7
- 3.49: -53.5
- 3.79: -47.7
- 4.09: -42.1
- 4.59: -34.2
- 5.09: -28.2
- 6.09: -19.8
- 7.09: -14.7
- 9.09: -9.3

C[C@@H](F)P(C)C and N#Cc1ccccc1, P···N:

- 3.24: -16.2
- 3.44: -20.4
- 3.64: -21.4
- 3.84: -20.7
- 4.04: -19.1
- 4.34: -16.0
- 4.64: -12.9
- 5.14: -8.6
- 5.64: -5.6
- 6.64: -2.4
- 7.64: -1.1
- 9.64: -0.3